Calculated enthalpies of isomers of C3H7N3O4 (gas phase, 298.15 K, from a machine-learned potential, ±0.009 eV):

isomer: ΔH relative to the lowest isomer listed (eV)
NN[C@@H]1OC[C@@H]([N+](=O)[O-])O1: 0.056
NN[C@@H]1OC[C@H]([N+](=O)[O-])O1: 0.000